**Molecules in contact, calculated (isolated molecules, best geometry found, against the relaxed molecules far apart, machine-learned potential, ±0.1 kcal/mol)**

pair                                   energy gained on contact (kcal/mol)  closest contact
C#CC=N with chlorobenzene, Clc1ccccc1  3.7                                  H···Cl 2.78 Å